**Vibrations, calculated (isolated molecules, harmonic)**

N[C@@H](CO)CCO, C4H11NO2

Frequencies (harmonic, cm-1): 89, 151, 239, 246, 261, 273, 350, 424, 493, 606, 703, 729, 766, 872, 901, 916, 988, 1010, 1053, 1093, 1102, 1145, 1181, 1236, 1262, 1283, 1362, 1379, 1396, 1414, 1431, 1448, 1469, 1478, 1512, 1519, 1654, 2988, 3011, 3012, 3019, 3079, 3092, 3109, 3505, 3592, 3682, 3707
Zero-point energy: 101.8 kcal/mol
Entropy at 298.15 K (vibrations below 60 cm^-1 counted as 60): 359.0 J/(mol K)
Rotational constants (GHz): 3.258, 2.293, 1.719

N[C@@H](CO)COC(F)(F)F, C4H8F3NO2

Frequencies (harmonic, cm-1): 23, 56, 101, 145, 161, 250, 259, 303, 344, 440, 450, 461, 534, 603, 627, 682, 693, 866, 890, 914, 957, 982, 1068, 1090, 1104, 1167, 1197, 1205, 1252, 1273, 1306, 1310, 1349, 1384, 1404, 1443, 1468, 1519, 1521, 1661, 2997, 3010, 3076, 3096, 3143, 3509, 3592, 3761
Zero-point energy: 86.7 kcal/mol
Entropy at 298.15 K (vibrations below 60 cm^-1 counted as 60): 420.6 J/(mol K)
Rotational constants (GHz): 2.773, 0.623, 0.595

N[C@@H](CO)COc1ccccc1, C9H13NO2

Frequencies (harmonic, cm-1): 39, 52, 86, 141, 152, 236, 250, 257, 305, 340, 419, 449, 472, 516, 548, 598, 622, 678, 703, 765, 827, 832, 892, 895, 904, 958, 977, 982, 997, 1014, 1045, 1070, 1085, 1104, 1107, 1168, 1171, 1195, 1204, 1252, 1280, 1298, 1329, 1345, 1359, 1381, 1392, 1444, 1460, 1492, 1514, 1520, 1536, 1638, 1651, 1658, 2994, 3007, 3026, 3086, 3092, 3184, 3191, 3203, 3212, 3222, 3508, 3592, 3749
Zero-point energy: 133.9 kcal/mol
Entropy at 298.15 K (vibrations below 60 cm^-1 counted as 60): 442.4 J/(mol K)
Rotational constants (GHz): 2.567, 0.407, 0.369

NC[C@@H](CO)CCC(=O)O, C6H13NO3

Frequencies (harmonic, cm-1): 37, 43, 71, 115, 149, 214, 244, 262, 300, 330, 376, 428, 496, 525, 547, 622, 660, 710, 797, 848, 884, 900, 938, 979, 1022, 1048, 1093, 1097, 1126, 1140, 1169, 1184, 1225, 1246, 1288, 1315, 1324, 1353, 1363, 1399, 1409, 1432, 1436, 1467, 1486, 1490, 1509, 1522, 1657, 1814, 2964, 3004, 3028, 3038, 3057, 3061, 3074, 3086, 3105, 3501, 3588, 3662, 3774
Zero-point energy: 125.8 kcal/mol
Entropy at 298.15 K (vibrations below 60 cm^-1 counted as 60): 438.2 J/(mol K)
Rotational constants (GHz): 2.128, 0.666, 0.609

NC[C@@H](Cl)CO, C3H8ClNO

Frequencies (harmonic, cm-1): 119, 168, 238, 251, 266, 372, 406, 435, 690, 827, 857, 897, 954, 1038, 1078, 1098, 1147, 1180, 1228, 1283, 1337, 1356, 1396, 1428, 1480, 1510, 1524, 1659, 3003, 3031, 3082, 3100, 3115, 3507, 3594, 3676
Zero-point energy: 74.8 kcal/mol
Entropy at 298.15 K (vibrations below 60 cm^-1 counted as 60): 346.4 J/(mol K)
Rotational constants (GHz): 3.943, 1.966, 1.386

NCC[C@@H](CO)CC(=O)O, C6H13NO3

Frequencies (harmonic, cm-1): 66, 78, 104, 171, 227, 262, 266, 286, 333, 356, 398, 454, 484, 578, 653, 731, 792, 829, 848, 894, 901, 934, 946, 986, 1035, 1040, 1062, 1074, 1125, 1148, 1169, 1217, 1252, 1295, 1311, 1329, 1353, 1383, 1388, 1403, 1415, 1441, 1467, 1474, 1482, 1509, 1526, 1541, 1653, 1814, 3003, 3012, 3021, 3028, 3041, 3068, 3089, 3119, 3128, 3295, 3382, 3495, 3578
Zero-point energy: 126.9 kcal/mol
Entropy at 298.15 K (vibrations below 60 cm^-1 counted as 60): 414.8 J/(mol K)
Rotational constants (GHz): 1.612, 1.077, 0.990